**Bonds broken and formed (calculated, gas phase, 298.15 K, bond dissociation enthalpies in kJ/mol, machine-learned potential, ±1.9 kJ/mol)**

Nc1nnc(N)o1 + Br (hydrogen bromide) → NBr + Nc1nnco1: ΔH 125 kJ/mol
  broken: N-C in Nc1nnc(N)o1 483, Br-H in Br (hydrogen bromide) 365
  formed: N-Br in NBr 218, C-H in Nc1nnco1 505

COc1ccccn1 (2-methoxypyridine) + [H][H] (hydrogen) → Oc1ccccn1 (2-hydroxypyridine) + C (methane): ΔH -102 kJ/mol
  broken: O-C in COc1ccccn1 (2-methoxypyridine) 308, H-H in [H][H] (hydrogen) 435
  formed: O-H in Oc1ccccn1 (2-hydroxypyridine) 407, C-H in C (methane) 438

C=CCC(C#N)CBr + Br (hydrogen bromide) → BrCBr + C=CCCC#N: ΔH 41 kJ/mol
  broken: C-C in C=CCC(C#N)CBr 341, Br-H in Br (hydrogen bromide) 365
  formed: C-Br in BrCBr 274, C-H in C=CCCC#N 391